# Bond strengths (calculated, gas phase, 298.15 K, machine-learned potential, ±0.6 kcal/mol)

## COCNS(=O)(=O)c1cccc(Cl)c1

bond: radicals formed | bond dissociation enthalpy (kcal/mol)
N-S: COC[NH] + O=[S](=O)c1cccc(Cl)c1 | 75.0
C-O: [CH3] (methyl radical) + [O]CNS(=O)(=O)c1cccc(Cl)c1 | 84.1
C-S: COCN[S](=O)=O + Clc1c[c]ccc1 | 84.3
C-O: C[O] (methoxy radical) + [CH2]NS(=O)(=O)c1cccc(Cl)c1 | 84.4
C-N: [CH2]OC + [NH]S(=O)(=O)c1cccc(Cl)c1 | 89.9
C-H: CO[CH]NS(=O)(=O)c1cccc(Cl)c1 + [H] (hydrogen atom) | 94.4
C-Cl: COCNS(=O)(=O)c1c[c]ccc1 + [Cl] (chlorine atom) | 96.7
C-H: [CH2]OCNS(=O)(=O)c1cccc(Cl)c1 + [H] (hydrogen atom) | 97.1
N-H: COC[N]S(=O)(=O)c1cccc(Cl)c1 + [H] (hydrogen atom) | 103.0
C-H: COCNS(=O)(=O)c1c[c]cc(Cl)c1 + [H] (hydrogen atom) | 113.3
C-H: COCNS(=O)(=O)c1cc[c]c(Cl)c1 + [H] (hydrogen atom) | 114.8
C-H: COCNS(=O)(=O)c1[c]ccc(Cl)c1 + [H] (hydrogen atom) | 115.0
C-H: COCNS(=O)(=O)c1[c]c(Cl)ccc1 + [H] (hydrogen atom) | 116.1

## COCNS(=O)(=O)c1cccc(N(C)C)c1

C-N: C[N]c1cccc(S(=O)(=O)NCOC)c1 + [CH3] (methyl radical) | 71.4
N-S: COC[NH] + CN(C)c1cccc([S](=O)=O)c1 | 74.0
C-O: [CH3] (methyl radical) + CN(C)c1cccc(S(=O)(=O)NC[O])c1 | 83.7
C-O: C[O] (methoxy radical) + [CH2]NS(=O)(=O)c1cccc(N(C)C)c1 | 84.1
C-S: COCN[S](=O)=O + CN(C)c1c[c]ccc1 | 85.7
C-N: [CH2]OC + CN(C)c1cccc(S([NH])(=O)=O)c1 | 89.3
C-H: [CH2]N(C)c1cccc(S(=O)(=O)NCOC)c1 + [H] (hydrogen atom) | 90.8
C-H: CO[CH]NS(=O)(=O)c1cccc(N(C)C)c1 + [H] (hydrogen atom) | 94.6
C-N: COCNS(=O)(=O)c1c[c]ccc1 + C[N]C | 96.2
C-H: [CH2]OCNS(=O)(=O)c1cccc(N(C)C)c1 + [H] (hydrogen atom) | 97.5
N-H: COC[N]S(=O)(=O)c1cccc(N(C)C)c1 + [H] (hydrogen atom) | 103.7
C-H: COCNS(=O)(=O)c1cc[c]c(N(C)C)c1 + [H] (hydrogen atom) | 111.7
C-H: COCNS(=O)(=O)c1c[c]cc(N(C)C)c1 + [H] (hydrogen atom) | 112.6
C-H: COCNS(=O)(=O)c1[c]c(N(C)C)ccc1 + [H] (hydrogen atom) | 112.8
C-H: COCNS(=O)(=O)c1[c]ccc(N(C)C)c1 + [H] (hydrogen atom) | 115.3

## COCNS(=O)(=O)c1cccc(O)c1

N-S: COC[NH] + O=[S](=O)c1cccc(O)c1 | 74.3
C-O: [CH3] (methyl radical) + [O]CNS(=O)(=O)c1cccc(O)c1 | 83.8
C-O: C[O] (methoxy radical) + [CH2]NS(=O)(=O)c1cccc(O)c1 | 84.1
C-S: COCN[S](=O)=O + Oc1c[c]ccc1 | 84.8
O-H: COCNS(=O)(=O)c1cccc([O])c1 + [H] (hydrogen atom) | 89.6
C-N: [CH2]OC + [NH]S(=O)(=O)c1cccc(O)c1 | 91.7
C-H: CO[CH]NS(=O)(=O)c1cccc(O)c1 + [H] (hydrogen atom) | 96.1
C-H: [CH2]OCNS(=O)(=O)c1cccc(O)c1 + [H] (hydrogen atom) | 97.6
N-H: COC[N]S(=O)(=O)c1cccc(O)c1 + [H] (hydrogen atom) | 103.1
C-O: COCNS(=O)(=O)c1c[c]ccc1 + [OH] (hydroxyl radical) | 112.0
C-H: COCNS(=O)(=O)c1c[c]cc(O)c1 + [H] (hydrogen atom) | 113.2
C-H: COCNS(=O)(=O)c1cc[c]c(O)c1 + [H] (hydrogen atom) | 114.0
C-H: COCNS(=O)(=O)c1[c]c(O)ccc1 + [H] (hydrogen atom) | 115.0
C-H: COCNS(=O)(=O)c1[c]ccc(O)c1 + [H] (hydrogen atom) | 115.2

## COCNS(=O)(=O)c1cccc(OC(C)=O)c1

N-S: COC[NH] + CC(=O)Oc1cccc([S](=O)=O)c1 | 75.2
C-O: COCNS(=O)(=O)c1cccc([O])c1 + C[C]=O (acetyl radical) | 78.4
C-O: C[O] (methoxy radical) + [CH2]NS(=O)(=O)c1cccc(OC(C)=O)c1 | 84.3
C-O: [CH3] (methyl radical) + CC(=O)Oc1cccc(S(=O)(=O)NC[O])c1 | 84.8
C-S: COCN[S](=O)=O + CC(=O)Oc1c[c]ccc1 | 85.4
C-N: [CH2]OC + CC(=O)Oc1cccc(S([NH])(=O)=O)c1 | 90.3
C-H: CO[CH]NS(=O)(=O)c1cccc(OC(C)=O)c1 + [H] (hydrogen atom) | 94.6
C-C: COCNS(=O)(=O)c1cccc(O[C]=O)c1 + [CH3] (methyl radical) | 96.0
C-H: [CH2]OCNS(=O)(=O)c1cccc(OC(C)=O)c1 + [H] (hydrogen atom) | 97.6
C-H: [CH2]C(=O)Oc1cccc(S(=O)(=O)NCOC)c1 + [H] (hydrogen atom) | 98.5
C-O: COCNS(=O)(=O)c1c[c]ccc1 + CC([O])=O | 100.7
N-H: COC[N]S(=O)(=O)c1cccc(OC(C)=O)c1 + [H] (hydrogen atom) | 103.4
C-H: COCNS(=O)(=O)c1c[c]cc(OC(C)=O)c1 + [H] (hydrogen atom) | 113.4
C-H: COCNS(=O)(=O)c1[c]c(OC(C)=O)ccc1 + [H] (hydrogen atom) | 114.3
C-H: COCNS(=O)(=O)c1cc[c]c(OC(C)=O)c1 + [H] (hydrogen atom) | 115.1
C-H: COCNS(=O)(=O)c1[c]ccc(OC(C)=O)c1 + [H] (hydrogen atom) | 115.2

## COCNS(=O)(=O)c1cccc(S(C)(=O)=O)c1

C-S: COCNS(=O)(=O)c1cccc([S](=O)=O)c1 + [CH3] (methyl radical) | 72.7
N-S: COC[NH] + CS(=O)(=O)c1cccc([S](=O)=O)c1 | 76.8
C-S: COCNS(=O)(=O)c1c[c]ccc1 + C[S](=O)=O | 83.8
C-O: [CH3] (methyl radical) + CS(=O)(=O)c1cccc(S(=O)(=O)NC[O])c1 | 85.4
C-O: C[O] (methoxy radical) + [CH2]NS(=O)(=O)c1cccc(S(C)(=O)=O)c1 | 85.5
C-S: COCN[S](=O)=O + CS(=O)(=O)c1c[c]ccc1 | 85.7
C-N: [CH2]OC + CS(=O)(=O)c1cccc(S([NH])(=O)=O)c1 | 91.6
C-H: CO[CH]NS(=O)(=O)c1cccc(S(C)(=O)=O)c1 + [H] (hydrogen atom) | 94.2
C-H: [CH2]OCNS(=O)(=O)c1cccc(S(C)(=O)=O)c1 + [H] (hydrogen atom) | 97.8
C-H: [CH2]S(=O)(=O)c1cccc(S(=O)(=O)NCOC)c1 + [H] (hydrogen atom) | 104.5
N-H: COC[N]S(=O)(=O)c1cccc(S(C)(=O)=O)c1 + [H] (hydrogen atom) | 104.7
C-H: COCNS(=O)(=O)c1c[c]cc(S(C)(=O)=O)c1 + [H] (hydrogen atom) | 113.6
C-H: COCNS(=O)(=O)c1[c]ccc(S(C)(=O)=O)c1 + [H] (hydrogen atom) | 115.0
C-H: COCNS(=O)(=O)c1cc[c]c(S(C)(=O)=O)c1 + [H] (hydrogen atom) | 115.0
C-H: COCNS(=O)(=O)c1[c]c(S(C)(=O)=O)ccc1 + [H] (hydrogen atom) | 115.3

## COCNS(=O)(=O)c1cccc(S)c1

N-S: COC[NH] + O=[S](=O)c1cccc(S)c1 | 74.4
S-H: COCNS(=O)(=O)c1cccc([S])c1 + [H] (hydrogen atom) | 81.2
C-O: [CH3] (methyl radical) + [O]CNS(=O)(=O)c1cccc(S)c1 | 83.8
C-O: C[O] (methoxy radical) + [CH2]NS(=O)(=O)c1cccc(S)c1 | 84.0
C-S: COCN[S](=O)=O + Sc1c[c]ccc1 | 84.5
C-S: COCNS(=O)(=O)c1c[c]ccc1 + [SH] (sulfanyl radical) | 87.9
C-N: [CH2]OC + [NH]S(=O)(=O)c1cccc(S)c1 | 91.8
C-H: CO[CH]NS(=O)(=O)c1cccc(S)c1 + [H] (hydrogen atom) | 94.3
C-H: [CH2]OCNS(=O)(=O)c1cccc(S)c1 + [H] (hydrogen atom) | 96.7
N-H: COC[N]S(=O)(=O)c1cccc(S)c1 + [H] (hydrogen atom) | 102.7
C-H: COCNS(=O)(=O)c1c[c]cc(S)c1 + [H] (hydrogen atom) | 113.2
C-H: COCNS(=O)(=O)c1cc[c]c(S)c1 + [H] (hydrogen atom) | 113.6
C-H: COCNS(=O)(=O)c1[c]c(S)ccc1 + [H] (hydrogen atom) | 114.3
C-H: COCNS(=O)(=O)c1[c]ccc(S)c1 + [H] (hydrogen atom) | 114.9

## COCNS(=O)(=O)c1ccccc1

N-S: COC[NH] + O=[S](=O)c1ccccc1 | 75.0
C-O: [CH3] (methyl radical) + [O]CNS(=O)(=O)c1ccccc1 | 84.5
C-O: C[O] (methoxy radical) + [CH2]NS(=O)(=O)c1ccccc1 | 84.8
C-S: COCN[S](=O)=O + [c]1ccccc1 (phenyl radical) | 85.5
C-N: [CH2]OC + [NH]S(=O)(=O)c1ccccc1 | 90.0
C-H: CO[CH]NS(=O)(=O)c1ccccc1 + [H] (hydrogen atom) | 95.2
C-H: [CH2]OCNS(=O)(=O)c1ccccc1 + [H] (hydrogen atom) | 98.3
N-H: COC[N]S(=O)(=O)c1ccccc1 + [H] (hydrogen atom) | 103.3
C-H: COCNS(=O)(=O)c1cc[c]cc1 + [H] (hydrogen atom) | 113.0
C-H: COCNS(=O)(=O)c1c[c]ccc1 + [H] (hydrogen atom) | 113.9
C-H: COCNS(=O)(=O)c1[c]cccc1 + [H] (hydrogen atom) | 114.9

## COc1cccc(S(=O)(=O)NCBr)c1

C-Br: [CH2]NS(=O)(=O)c1cccc(OC)c1 + [Br] (bromine atom) | 66.8
C-O: [CH3] (methyl radical) + [O]c1cccc(S(=O)(=O)NCBr)c1 | 68.1
N-S: COc1cccc([S](=O)=O)c1 + [NH]CBr | 74.5
C-S: COc1c[c]ccc1 + O=[S](=O)NCBr | 86.5
C-N: COc1cccc(S([NH])(=O)=O)c1 + [CH2]Br | 90.0
C-H: COc1cccc(S(=O)(=O)N[CH]Br)c1 + [H] (hydrogen atom) | 96.3
C-H: [CH2]Oc1cccc(S(=O)(=O)NCBr)c1 + [H] (hydrogen atom) | 98.3
C-O: C[O] (methoxy radical) + O=S(=O)(NCBr)c1c[c]ccc1 | 103.2
N-H: COc1cccc(S(=O)(=O)[N]CBr)c1 + [H] (hydrogen atom) | 105.2
C-H: COc1c[c]cc(S(=O)(=O)NCBr)c1 + [H] (hydrogen atom) | 113.2
C-H: COc1[c]c(S(=O)(=O)NCBr)ccc1 + [H] (hydrogen atom) | 114.5
C-H: COc1[c]ccc(S(=O)(=O)NCBr)c1 + [H] (hydrogen atom) | 115.1
C-H: COc1cc[c]c(S(=O)(=O)NCBr)c1 + [H] (hydrogen atom) | 115.3